## Bond strengths, computed (isolated molecules, 298.15 K, some bonds left out, from a machine-learned potential, ±0.5 kcal/mol)

### Cc1cncnn1

| bond | radicals formed | bond dissociation enthalpy (kcal/mol) |
| --- | --- | --- |
| C-C | methyl radical ([CH3]) + [c]1cncnn1 | 102.4 |
| C-H | [CH2]c1cncnn1 + hydrogen atom ([H]) | 91.9 |
| C-H | Cc1[c]ncnn1 + hydrogen atom ([H]) | 104.3 |
| C-H | Cc1cn[c]nn1 + hydrogen atom ([H]) | 110.5 |

### Cc1cnn(C)n1

| bond | radicals formed | bond dissociation enthalpy (kcal/mol) |
| --- | --- | --- |
| C-C | methyl radical ([CH3]) + Cn1n[c]cn1 | 111.4 |
| C-H | [CH2]c1cnn(C)n1 + hydrogen atom ([H]) | 92.1 |
| C-H | [CH2]n1ncc(C)n1 + hydrogen atom ([H]) | 94.1 |

### Cc1cnn(C=NO)n1

| bond | radicals formed | bond dissociation enthalpy (kcal/mol) |
| --- | --- | --- |
| C-C | methyl radical ([CH3]) + ON=Cn1n[c]cn1 | 113.2 |
| C-H | [CH2]c1cnn(C=NO)n1 + hydrogen atom ([H]) | 92.0 |
| O-H | Cc1cnn(C=N[O])n1 + hydrogen atom ([H]) | 86.6 |

### Cc1cnnc(C#N)c1

| bond | radicals formed | bond dissociation enthalpy (kcal/mol) |
| --- | --- | --- |
| C-C | methyl radical ([CH3]) + N#Cc1c[c]cnn1 | 104.6 |
| C-C | Cc1c[c]nnc1 + [C]#N | 125.8 |
| C-H | [CH2]c1cnnc(C#N)c1 + hydrogen atom ([H]) | 90.9 |
| C-H | Cc1[c]nnc(C#N)c1 + hydrogen atom ([H]) | 109.1 |
| C-H | Cc1[c]c(C#N)nnc1 + hydrogen atom ([H]) | 112.7 |

### Cc1cnnc(C=O)c1

| bond | radicals formed | bond dissociation enthalpy (kcal/mol) |
| --- | --- | --- |
| C-C | methyl radical ([CH3]) + O=Cc1c[c]cnn1 | 104.0 |
| C-C | Cc1c[c]nnc1 + formyl radical ([CH]=O) | 94.7 |
| C-H | [CH2]c1cnnc(C=O)c1 + hydrogen atom ([H]) | 90.8 |
| C-H | Cc1[c]nnc(C=O)c1 + hydrogen atom ([H]) | 108.7 |
| C-H | Cc1cnnc([C]=O)c1 + hydrogen atom ([H]) | 94.0 |
| C-H | Cc1[c]c(C=O)nnc1 + hydrogen atom ([H]) | 113.6 |

### Cc1cnncn1

| bond | radicals formed | bond dissociation enthalpy (kcal/mol) |
| --- | --- | --- |
| C-C | methyl radical ([CH3]) + [c]1cnncn1 | 99.4 |
| C-H | [CH2]c1cnncn1 + hydrogen atom ([H]) | 91.6 |
| C-H | Cc1[c]nncn1 + hydrogen atom ([H]) | 107.9 |
| C-H | Cc1cnn[c]n1 + hydrogen atom ([H]) | 109.8 |

### Cc1cnno1

| bond | radicals formed | bond dissociation enthalpy (kcal/mol) |
| --- | --- | --- |
| C-H | [CH2]c1cnno1 + hydrogen atom ([H]) | 91.1 |
| C-H | Cc1[c]nno1 + hydrogen atom ([H]) | 121.8 |

### Cc1cnoc1CCO

| bond | radicals formed | bond dissociation enthalpy (kcal/mol) |
| --- | --- | --- |
| C-C | methyl radical ([CH3]) + OCCc1[c]cno1 | 111.9 |
| C-C | Cc1[c]onc1 + [CH2]CO | 112.6 |
| C-C | [CH2]c1oncc1C + [CH2]O | 74.1 |
| C-O | [CH2]Cc1oncc1C + hydroxyl radical ([OH]) | 95.8 |
| C-H | [CH2]c1cnoc1CCO + hydrogen atom ([H]) | 91.0 |
| C-H | Cc1[c]noc1CCO + hydrogen atom ([H]) | 116.2 |
| C-H | Cc1cnoc1[CH]CO + hydrogen atom ([H]) | 88.1 |
| C-H | Cc1cnoc1C[CH]O + hydrogen atom ([H]) | 95.0 |
| O-H | Cc1cnoc1CC[O] + hydrogen atom ([H]) | 105.8 |